Bond dissociation enthalpies (computed, isolated molecules, 298.15 K, some bonds left out, from a machine-learned potential, ±0.02 eV)

**CSCOC(=O)C(N)OC(C)=O**

bond: radicals formed | bond dissociation enthalpy (eV)
N-H: CSCOC(=O)C([NH])OC(C)=O + [H] (hydrogen atom) | 4.516
C-O: CSCOC(=O)C(N)[O] + C[C]=O (acetyl radical) | 4.437
C-O: CSC[O] + CC(=O)OC(N)[C]=O | 4.280
C-H: [CH2]C(=O)OC(N)C(=O)OCSC + [H] (hydrogen atom) | 4.280
C-H: [CH2]SCOC(=O)C(N)OC(C)=O + [H] (hydrogen atom) | 4.173
C-H: CS[CH]OC(=O)C(N)OC(C)=O + [H] (hydrogen atom) | 4.154
C-C: CSCOC(=O)C(N)O[C]=O + [CH3] (methyl radical) | 4.124
C-C: CSCO[C]=O + CC(=O)O[CH]N | 3.823
C-H: CSCOC(=O)[C](N)OC(C)=O + [H] (hydrogen atom) | 3.711
C-N: CSCOC(=O)[CH]OC(C)=O + [NH2] (amino radical) | 3.664
C-O: [CH2]SC + CC(=O)OC(N)C([O])=O | 3.586
C-S: [CH3] (methyl radical) + CC(=O)OC(N)C(=O)OC[S] | 3.234
C-S: C[S] + [CH2]OC(=O)C(N)OC(C)=O | 3.183
C-O: CSCOC(=O)[CH]N + CC([O])=O | 3.168

**NC(=O)CB(O)O**

B-O: NC(=O)C[B]O + [OH] (hydroxyl radical) | 6.712
O-H: NC(=O)CB([O])O + [H] (hydrogen atom) | 5.287
N-H: [NH]C(=O)CB(O)O + [H] (hydrogen atom) | 4.945
C-B: [CH2]C(N)=O + O[B]O | 4.635
C-N: [NH2] (amino radical) + O=[C]CB(O)O | 4.405
C-H: NC(=O)[CH]B(O)O + [H] (hydrogen atom) | 4.076
C-C: N[C]=O + [CH2]B(O)O | 3.880

**C=CC(OC(=O)CC(=O)OC)C(N)=O**

N-H: C=CC(OC(=O)CC(=O)OC)C([NH])=O + [H] (hydrogen atom) | 5.038
C-H: [CH]=CC(OC(=O)CC(=O)OC)C(N)=O + [H] (hydrogen atom) | 4.854
C-H: C=[C]C(OC(=O)CC(=O)OC)C(N)=O + [H] (hydrogen atom) | 4.826
C-N: C=CC([C]=O)OC(=O)CC(=O)OC + [NH2] (amino radical) | 4.496
C-O: C=CC(OC(=O)C[C]=O)C(N)=O + C[O] (methoxy radical) | 4.442
C-O: C=CC([O])C(N)=O + COC(=O)C[C]=O | 4.392
C-C: [CH]=C (vinyl radical) + COC(=O)CC(=O)O[CH]C(N)=O | 4.227
C-H: C=CC(OC(=O)[CH]C(=O)OC)C(N)=O + [H] (hydrogen atom) | 4.177
C-C: [CH2]C(=O)OC(C=C)C(N)=O + CO[C]=O | 3.961
C-O: C=CC(OC(=O)CC([O])=O)C(N)=O + [CH3] (methyl radical) | 3.958
C-C: C=CC(O[C]=O)C(N)=O + [CH2]C(=O)OC | 3.927
C-H: C=C[C](OC(=O)CC(=O)OC)C(N)=O + [H] (hydrogen atom) | 3.578
C-O: C=C[CH]C(N)=O + COC(=O)CC([O])=O | 3.266
C-C: C=C[CH]OC(=O)CC(=O)OC + N[C]=O | 3.217

**COc1cccc(CC(C)(C)C)c1**

C-H: COc1cc[c]c(CC(C)(C)C)c1 + [H] (hydrogen atom) | 4.917
C-H: COc1[c]ccc(CC(C)(C)C)c1 + [H] (hydrogen atom) | 4.889
C-H: COc1c[c]cc(CC(C)(C)C)c1 + [H] (hydrogen atom) | 4.868
C-H: COc1[c]c(CC(C)(C)C)ccc1 + [H] (hydrogen atom) | 4.862
C-C: COc1c[c]ccc1 + [CH2]C(C)(C)C | 4.481
C-H: [CH2]C(C)(C)Cc1cccc(OC)c1 + [H] (hydrogen atom) | 4.434
C-O: C[O] (methoxy radical) + CC(C)(C)Cc1c[c]ccc1 | 4.404
C-H: [CH2]Oc1cccc(CC(C)(C)C)c1 + [H] (hydrogen atom) | 4.222
C-H: COc1cccc([CH]C(C)(C)C)c1 + [H] (hydrogen atom) | 3.964
C-C: COc1cccc(C[C](C)C)c1 + [CH3] (methyl radical) | 3.780
C-C: [CH2]c1cccc(OC)c1 + C[C](C)C (tert-butyl radical) | 3.247
C-O: [CH3] (methyl radical) + CC(C)(C)Cc1cccc([O])c1 | 2.803

**SN1CCN=N1**

C-H: SN1[CH]CN=N1 + [H] (hydrogen atom) | 3.962
C-H: SN1C[CH]N=N1 + [H] (hydrogen atom) | 3.586
S-H: [S]N1CCN=N1 + [H] (hydrogen atom) | 3.083
N-S: [SH] (sulfanyl radical) + C1CN=N[N]1 | 2.399

**C=CC(OC)OC(C)=N**

C-H: [CH]=CC(OC)OC(C)=N + [H] (hydrogen atom) | 4.849
C-H: C=[C]C(OC)OC(C)=N + [H] (hydrogen atom) | 4.816
C-C: [CH]=C (vinyl radical) + CO[CH]OC(C)=N | 4.330
C-H: [CH2]OC(C=C)OC(C)=N + [H] (hydrogen atom) | 4.236
N-H: C=CC(OC)OC(C)=[N] + [H] (hydrogen atom) | 4.231
C-H: [CH2]C(=N)OC(C=C)OC + [H] (hydrogen atom) | 4.205
C-O: C=CC([O])OC + C[C]=N | 4.160
C-C: C=CC(OC)O[C]=N + [CH3] (methyl radical) | 4.077
C-H: C=C[C](OC)OC(C)=N + [H] (hydrogen atom) | 3.716
C-O: C=CC([O])OC(C)=N + [CH3] (methyl radical) | 3.636
C-O: C=C[CH]OC(C)=N + C[O] (methoxy radical) | 3.225
C-O: C=C[CH]OC + CC(=N)[O] | 2.875